Calculated effects of one substituent (isolated molecules, 298.15 K, from a machine-learned potential, ±3 kJ/mol)

Bond dissociation enthalpy:

substituent: molecule, product, bond dissociation enthalpy (kJ/mol)
trimethylsilyl: COCC(CC=O)[Si](C)(C)C, COCC([CH]C=O)[Si](C)(C)C + [H], 367.7
methylthio: COCC(CC=O)SC, COCC([CH]C=O)SC + [H], 375.3
H: COCCCC=O, COCC[CH]C=O + [H], 380.7
4-methoxyphenyl: COCC(CC=O)c1ccc(OC)cc1, COCC([CH]C=O)c1ccc(OC)cc1 + [H], 382.5
methoxy: COCC(CC=O)OC, COCC([CH]C=O)OC + [H], 383.4
4-nitrophenyl: COCC(CC=O)c1ccc([N+](=O)[O-])cc1, COCC([CH]C=O)c1ccc([N+](=O)[O-])cc1 + [H], 384.0
allyl: C=CCC(CC=O)COC, C=CCC([CH]C=O)COC + [H], 385.0

substituent: molecule, product, bond dissociation enthalpy (kJ/mol)
ethynyl: C#CC(NC(=O)c1ccccc1)S(C)(=O)=O, C#C[CH]S(C)(=O)=O + [NH]C(=O)c1ccccc1, 351.3
mercapto: CS(=O)(=O)C(S)NC(=O)c1ccccc1, CS(=O)(=O)[CH]S + [NH]C(=O)c1ccccc1, 360.4
dimethylamino: CN(C)C(NC(=O)c1ccccc1)S(C)(=O)=O, CN(C)[CH]S(C)(=O)=O + [NH]C(=O)c1ccccc1, 362.2
cyano: CS(=O)(=O)C(C#N)NC(=O)c1ccccc1, CS(=O)(=O)[CH]C#N + [NH]C(=O)c1ccccc1, 364.0
amino: CS(=O)(=O)C(N)NC(=O)c1ccccc1, CS(=O)(=O)[CH]N + [NH]C(=O)c1ccccc1, 367.0
methoxy: COC(NC(=O)c1ccccc1)S(C)(=O)=O, CO[CH]S(C)(=O)=O + [NH]C(=O)c1ccccc1, 389.7
cyclopropyl: CS(=O)(=O)C(NC(=O)c1ccccc1)C1CC1, CS(=O)(=O)[CH]C1CC1 + [NH]C(=O)c1ccccc1, 391.8
bromo: CS(=O)(=O)C(Br)NC(=O)c1ccccc1, CS(=O)(=O)[CH]Br + [NH]C(=O)c1ccccc1, 393.5
acetyl: CC(=O)C(NC(=O)c1ccccc1)S(C)(=O)=O, CC(=O)[CH]S(C)(=O)=O + [NH]C(=O)c1ccccc1, 396.3
carboxy: CS(=O)(=O)C(NC(=O)c1ccccc1)C(=O)O, CS(=O)(=O)[CH]C(=O)O + [NH]C(=O)c1ccccc1, 398.1
tert-butyl: CC(C)(C)C(NC(=O)c1ccccc1)S(C)(=O)=O, CC(C)(C)[CH]S(C)(=O)=O + [NH]C(=O)c1ccccc1, 400.4
methylsulfonyl: CS(=O)(=O)C(NC(=O)c1ccccc1)S(C)(=O)=O, CS(=O)(=O)[CH]S(C)(=O)=O + [NH]C(=O)c1ccccc1, 400.6
acetoxy: CC(=O)OC(NC(=O)c1ccccc1)S(C)(=O)=O, CC(=O)O[CH]S(C)(=O)=O + [NH]C(=O)c1ccccc1, 404.5
trifluoromethyl: CS(=O)(=O)C(NC(=O)c1ccccc1)C(F)(F)F, CS(=O)(=O)[CH]C(F)(F)F + [NH]C(=O)c1ccccc1, 405.9
isopropyl: CC(C)C(NC(=O)c1ccccc1)S(C)(=O)=O, CC(C)[CH]S(C)(=O)=O + [NH]C(=O)c1ccccc1, 406.0
carbamoyl: CS(=O)(=O)C(NC(=O)c1ccccc1)C(N)=O, CS(=O)(=O)[CH]C(N)=O + [NH]C(=O)c1ccccc1, 406.2
H: CS(=O)(=O)CNC(=O)c1ccccc1, [CH2]S(C)(=O)=O + [NH]C(=O)c1ccccc1, 410.9
nitro: CS(=O)(=O)C(NC(=O)c1ccccc1)[N+](=O)[O-], CS(=O)(=O)[CH][N+](=O)[O-] + [NH]C(=O)c1ccccc1, 411.3
fluoro: CS(=O)(=O)C(F)NC(=O)c1ccccc1, CS(=O)(=O)[CH]F + [NH]C(=O)c1ccccc1, 422.5
aminomethyl: CS(=O)(=O)C(CN)NC(=O)c1ccccc1, CS(=O)(=O)[CH]CN + [NH]C(=O)c1ccccc1, 423.7

Oxime formation with NO:

substituent: molecule, product, reaction enthalpy (kJ/mol)
nitro: NC(=O)CC(=O)c1cccc([N+](=O)[O-])c1, NC(=O)CC(=NO)c1cccc([N+](=O)[O-])c1 + O, -53.4
trifluoromethyl: NC(=O)CC(=O)c1cccc(C(F)(F)F)c1, NC(=O)CC(=NO)c1cccc(C(F)(F)F)c1 + O, -51.7
carboxy: NC(=O)CC(=O)c1cccc(C(=O)O)c1, NC(=O)CC(=NO)c1cccc(C(=O)O)c1 + O, -50.5
chloro: NC(=O)CC(=O)c1cccc(Cl)c1, NC(=O)CC(=NO)c1cccc(Cl)c1 + O, -50.5
mercapto: NC(=O)CC(=O)c1cccc(S)c1, NC(=O)CC(=NO)c1cccc(S)c1 + O, -49.9
acetamido: CC(=O)Nc1cccc(C(=O)CC(N)=O)c1, CC(=O)Nc1cccc(C(CC(N)=O)=NO)c1 + O, -49.8
hydroxymethyl: NC(=O)CC(=O)c1cccc(CO)c1, NC(=O)CC(=NO)c1cccc(CO)c1 + O, -49.2
acetoxy: CC(=O)Oc1cccc(C(=O)CC(N)=O)c1, CC(=O)Oc1cccc(C(CC(N)=O)=NO)c1 + O, -49.1
methoxy: COc1cccc(C(=O)CC(N)=O)c1, COc1cccc(C(CC(N)=O)=NO)c1 + O, -48.9
H: NC(=O)CC(=O)c1ccccc1, NC(=O)CC(=NO)c1ccccc1 + O, -48.4
isopropyl: CC(C)c1cccc(C(=O)CC(N)=O)c1, CC(C)c1cccc(C(CC(N)=O)=NO)c1 + O, -48.4
amino: NC(=O)CC(=O)c1cccc(N)c1, NC(=O)CC(=NO)c1cccc(N)c1 + O, -48.3
cyclopropyl: NC(=O)CC(=O)c1cccc(C2CC2)c1, NC(=O)CC(=NO)c1cccc(C2CC2)c1 + O, -48.3
methyl: Cc1cccc(C(=O)CC(N)=O)c1, Cc1cccc(C(CC(N)=O)=NO)c1 + O, -48.2
ethyl: CCc1cccc(C(=O)CC(N)=O)c1, CCc1cccc(C(CC(N)=O)=NO)c1 + O, -47.8
hydroxy: NC(=O)CC(=O)c1cccc(O)c1, NC(=O)CC(=NO)c1cccc(O)c1 + O, -47.8
vinyl: C=Cc1cccc(C(=O)CC(N)=O)c1, C=Cc1cccc(C(CC(N)=O)=NO)c1 + O, -46.6
phenyl: NC(=O)CC(=O)c1cccc(-c2ccccc2)c1, NC(=O)CC(=NO)c1cccc(-c2ccccc2)c1 + O, -46.6
dimethylamino: CN(C)c1cccc(C(=O)CC(N)=O)c1, CN(C)c1cccc(C(CC(N)=O)=NO)c1 + O, -44.6
carbamoyl: NC(=O)CC(=O)c1cccc(C(N)=O)c1, NC(=O)CC(=NO)c1cccc(C(N)=O)c1 + O, -42.8